# Calculated electron affinities of radicals (isolated molecules, 298.15 K, machine-learned potential, ±0.5 kcal/mol)

| radical | anion | electron affinity (kcal/mol) |
| --- | --- | --- |
| [CH2]C(=O)c1csc(C)n1 | [CH2-]C(=O)c1csc(C)n1 | 46.6 |
| [CH2]C(=O)c1csc(C2CC2)n1 | [CH2-]C(=O)c1csc(C2CC2)n1 | 46.9 |
| [CH2]C(=O)c1csc(C(C)C)n1 | [CH2-]C(=O)c1csc(C(C)C)n1 | 47.0 |